Reaction thermochemistry (computed, isolated molecules, 298.15 K, ±0.6 kcal/mol):

reaction,type,ΔH (kcal/mol)
CC(C)C1OC1CCO → C=CC1OC1C(C)C + water (O),loss of water,10.0
CC(C)C1OC1CCO + chlorine (ClCl) → CC(CCl)C1OC1CCO + hydrogen chloride (Cl),chlorination of a saturated carbon,-29.1
CC(C)C1OC1CCO → CC(C)C1OC1CC=O + hydrogen ([H][H]),loss of hydrogen from the alcohol,18.5
CC(C)C1OC1CCO + methane (C) → CCC1OC1C(C)C + methanol (CO),exchange of groups with methane,6.9
CC(C)C1OC1CCO + chlorine (ClCl) → CC(C)(Cl)C1OC1CCO + hydrogen chloride (Cl),chlorination of a saturated carbon,-31.9
CC(C)C1OC1CCO + water (O) → CC(C)C(O)C(O)CCO,opening of the epoxide with water,-20.5
OC1CCN(Cl)C1 → O=C1CCN(Cl)C1 + hydrogen ([H][H]),loss of hydrogen from the alcohol,14.6
OC1CCN(Cl)C1 → ClN1C=CCC1 + water (O),loss of water,8.4
OC1CCN(Cl)C1 → ClN1CC=CC1 + water (O),loss of water,11.7
OC1CCN(Cl)C1 + chlorine (ClCl) → OC1(Cl)CCN(Cl)C1 + hydrogen chloride (Cl),chlorination of a saturated carbon,-32.0
OC1CCN(Cl)C1 + chlorine (ClCl) → OC1CCN(Cl)C1Cl + hydrogen chloride (Cl),chlorination of a saturated carbon,-32.7
C#CCOC(=O)OC + methane (C) → acetylene (C#C) + CCOC(=O)OC,exchange of groups with methane,1.8
C#CCOC(=O)OC + water (O) → C#CCOC(=O)O + methanol (CO),hydrolysis of the C(=O)-O bond,4.8
C#CCOC(=O)OC + water (O) → hydroxymethylacetylene (C#CCO) + COC(=O)O,hydrolysis of the C(=O)-O bond,2.4
C#CCOC(=O)OC + hydrogen ([H][H]) → C=CCOC(=O)OC,hydrogenation of the C#C bond to C=C,-43.4
C#CCOC(=O)OC + methane (C) → propyne (C#CC) + dimethyl carbonate (COC(=O)OC),exchange of groups with methane,-0.2
C#CCOC(=O)OC + chlorine (ClCl) → C#CCOC(=O)OCCl + hydrogen chloride (Cl),chlorination of a saturated carbon,-28.0
C#CCOC(=O)OC + chlorine (ClCl) → C#CC(Cl)OC(=O)OC + hydrogen chloride (Cl),chlorination of a saturated carbon,-26.4